# Electron affinities of radicals, computed (isolated molecules, 298.15 K, from a machine-learned potential, ±2 kJ/mol)

| radical | anion | electron affinity (kJ/mol) |
| --- | --- | --- |
| CC#CN[CH]C(=O)O | CC#CN[CH-]C(=O)O | 128 |
| CSCOC(=O)NCC[NH] | CSCOC(=O)NCC[NH-] | 141 |
| [CH2]C(=O)NC1COC(CN)C1 | [CH2-]C(=O)NC1COC(CN)C1 | 152 |
| [NH]Cc1cc(F)nc(C(N)=O)c1 | [NH-]Cc1cc(F)nc(C(N)=O)c1 | 154 |
| CC[C](C)C(=O)OO | CC[C-](C)C(=O)OO | 183 |
| [CH2]S(=O)CC=NC | [CH2-]S(=O)CC=NC | 187 |
| CC#C[CH]C(=O)OCc1ccc(C#N)cc1 | CC#C[CH-]C(=O)OCc1ccc(C#N)cc1 | 216 |
| CN=C[CH]S(C)=O | CN=C[CH-]S(C)=O | 217 |
| CC#C[N]CC(=O)O | CC#C[N-]CC(=O)O | 219 |
| CCC(C)C(=O)O[O] | CCC(C)C(=O)O[O-] | 237 |
| [CH2]S(=O)(=O)c1cc(SC)no1 | [CH2-]S(=O)(=O)c1cc(SC)no1 | 277 |
| CC(=O)[N]C1COC(CN)C1 | CC(=O)[N-]C1COC(CN)C1 | 286 |
| CSCOC(=O)[N]CCN | CSCOC(=O)[N-]CCN | 286 |
| [NH]C(=O)c1cc(CN)cc(F)n1 | [NH-]C(=O)c1cc(CN)cc(F)n1 | 303 |